# Bond lengths and angles, computed (isolated molecules, atoms numbered as in the SMILES, hydrogens last)

## CC(=O)N1CNC[C@@H]1NS(=O)(=O)[C@@H]([C@@H]1CN1)[C@H](S)C(F)(F)F

bond     length (Å)
C1-C2    1.506
C2=O3    1.222
C2-N4    1.359
N4-C5    1.460
C5-N6    1.453
N6-C7    1.463
C7-C8    1.523
C8-N9    1.466
N9-S10   1.644
S10=O11  1.429
S10=O12  1.430
S10-C13  1.808
C13-C14  1.511
C14-C15  1.479
C15-N16  1.469
C13-C17  1.532
C17-S18  1.814
C17-C19  1.521
C19-F20  1.331
C19-F21  1.348
C19-F22  1.331
C8-N4    1.451
N16-C14  1.466
C1-H23   1.090
C1-H24   1.084
C1-H25   1.089
C5-H26   1.089
C5-H27   1.099
N6-H28   1.010
C7-H29   1.085
C7-H30   1.097
C8-H31   1.086
N9-H32   1.014
C13-H33  1.092
C14-H34  1.082
C15-H35  1.081
C15-H36  1.079
N16-H37  1.014
C17-H38  1.089
S18-H39  1.338

angle       value (degrees)
C1-C2-O3    122.5
C1-C2-N4    116.0
O3-C2-N4    121.5
C2-N4-C5    126.1
C2-N4-C8    122.2
C5-N4-C8    111.3
N4-C5-N6    101.2
C5-N6-C7    104.2
N6-C7-C8    100.2
C7-C8-N9    113.0
C7-C8-N4    100.9
N9-C8-N4    109.6
C8-N9-S10   118.4
N9-S10-O11  108.8

## CC(=O)N1CNC[C@@H]1NS(=O)(=O)[C@H]([C@@H](S)C(F)(F)F)[C@H]1CN1

bond     length (Å)
C1-C2    1.504
C2=O3    1.227
C2-N4    1.355
N4-C5    1.477
C5-N6    1.447
N6-C7    1.462
C7-C8    1.532
C8-N9    1.473
N9-S10   1.646
S10=O11  1.435
S10=O12  1.436
S10-C13  1.811
C13-C14  1.536
C14-S15  1.813
C14-C16  1.522
C16-F17  1.332
C16-F18  1.331
C16-F19  1.341
C13-C20  1.506
C20-C21  1.481
C21-N22  1.463
C8-N4    1.453
N22-C20  1.470
C1-H23   1.091
C1-H24   1.089
C1-H25   1.085
C5-H26   1.092
C5-H27   1.087
N6-H28   1.012
C7-H29   1.090
C7-H30   1.085
C8-H31   1.087
N9-H32   1.027
C13-H33  1.090
C14-H34  1.091
S15-H35  1.338
C20-H36  1.081
C21-H37  1.081
C21-H38  1.081
N22-H39  1.013

angle       value (degrees)
C1-C2-O3    122.4
C1-C2-N4    116.3
O3-C2-N4    121.3
C2-N4-C5    126.0
C2-N4-C8    120.6
C5-N4-C8    111.1
N4-C5-N6    105.4
C5-N6-C7    105.3
N6-C7-C8    105.9
C7-C8-N9    114.4
C7-C8-N4    101.1
N9-C8-N4    114.8
C8-N9-S10   118.6
N9-S10-O11  108.7

## CC(=O)N1CO[C@@H](C[C@@]23C[C@@H](Cl)C[C@@H]2CCN3)[C@@](O)(F)[C@H]1S

bond      length (Å)
C1-C2     1.507
C2=O3     1.220
C2-N4     1.370
N4-C5     1.457
C5-O6     1.408
O6-C7     1.422
C7-C8     1.520
C8-C9     1.527
C9-C10    1.534
C10-C11   1.523
C11-Cl12  1.782
C11-C13   1.521
C13-C14   1.533
C14-C15   1.536
C15-C16   1.526
C16-N17   1.472
C7-C18    1.543
C18-O19   1.367
C18-F20   1.388
C18-C21   1.548
C21-S22   1.822
C21-N4    1.440
C14-C9    1.572
N17-C9    1.486
C1-H23    1.090
C1-H24    1.089
C1-H25    1.084
C5-H26    1.091
C5-H27    1.090
C7-H28    1.096
C8-H29    1.089
C8-H30    1.091
C10-H31   1.091
C10-H32   1.090
C11-H33   1.090
C13-H34   1.089
C13-H35   1.091
C14-H36   1.089
C15-H37   1.093
C15-H38   1.088
C16-H39   1.088
C16-H40   1.090
N17-H41   1.016
O19-H42   0.989
C21-H43   1.085
S22-H44   1.338

angle      value (degrees)
C1-C2-O3   122.3
C1-C2-N4   117.6
O3-C2-N4   120.1
C2-N4-C5   117.1
C2-N4-C21  125.2
C5-N4-C21  116.1
N4-C5-O6   109.1
C5-O6-C7   110.5
O6-C7-C8   108.2
O6-C7-C18  107.4
C8-C7-C18  115.1
C7-C8-C9   114.8
C8-C9-C10  113.6
C8-C9-C14  110.7